Relaxed molecules: calculated positions (Å); atoms in the order of the SMILES, hydrogens last

atom  x (Å)   y (Å)   z (Å)
C1    2.809   -2.609  0.147
C2    1.971   -2.296  -1.051
O3    2.054   -2.801  -2.133
O4    1.062   -1.320  -0.739
C5    0.208   -0.921  -1.740
C6    -0.711  0.031   -1.552
C7    -1.022  0.821   -0.361
C8    -2.050  1.768   -0.456
C9    -2.405  2.553   0.630
C10   -1.743  2.417   1.845
C11   -0.725  1.478   1.935
Br12  0.192   1.271   3.577
C13   -0.354  0.683   0.863
H14   2.170   -2.919  0.971
H15   3.511   -3.397  -0.102
H16   3.344   -1.715  0.460
H17   0.341   -1.435  -2.679
H18   -1.315  0.243   -2.425
H19   -2.572  1.883   -1.396
H20   -3.200  3.279   0.535
H21   -2.009  3.021   2.699
H22   0.442   -0.033  0.976

Bonds of each atom but hydrogen, with their lengths:
C1: C2 1.495, H14 1.088, H15 1.084, H16 1.088
C2: C1 1.495, O3 1.197, O4 1.370
O3: C2 1.197
O4: C2 1.370, C5 1.375
C5: O4 1.375, C6 1.336, H17 1.079
C6: C5 1.336, C7 1.463, H18 1.083
C7: C6 1.463, C8 1.401, C13 1.401
C8: C7 1.401, C9 1.386, H19 1.081
C9: C8 1.386, C10 1.390, H20 1.081
C10: C9 1.390, C11 1.388, H21 1.079
C11: C10 1.388, Br12 1.892, C13 1.385
Br12: C11 1.892
C13: C7 1.401, C11 1.385, H22 1.077

Double bonds: C2=O3, C5=C6
Aromatic bonds: C7:C8, C7:C13, C8:C9, C9:C10, C10:C11, C11:C13

SMILES: CC(=O)O/C=C\c1cccc(Br)c1

atom  x (Å)   y (Å)   z (Å)
C1    -0.524  -0.132  -1.918
S2    1.129   -0.482  -1.295
C3    0.695   -0.904  0.408
C4    0.000   0.214   1.150
N5    -1.103  0.095   1.786
N6    0.681   1.405   1.154
H7    -0.415  0.174   -2.955
H8    -1.147  -1.023  -1.871
H9    -0.990  0.672   -1.352
H10   1.639   -1.139  0.899
H11   0.065   -1.792  0.417
H12   -1.439  -0.859  1.729
H13   0.152   2.188   1.498
H14   1.258   1.584   0.349

Bonds of each atom but hydrogen, with their lengths:
C1: S2 1.801, H7 1.087, H8 1.088, H9 1.088
S2: C1 1.801, C3 1.807
C3: S2 1.807, C4 1.511, H10 1.090, H11 1.089
C4: C3 1.511, N5 1.279, N6 1.372
N5: C4 1.279, H12 1.013
N6: C4 1.372, H13 1.006, H14 1.006

Double bond: C4=N5

SMILES: CSCC(=N)N

atom  x (Å)   y (Å)   z (Å)
C1    -1.680  -3.239  2.314
C2    -1.026  -2.672  1.099
O3    -0.556  -3.274  0.181
O4    -1.030  -1.288  1.175
C5    -0.508  -0.613  0.124
N6    -0.430  0.645   0.206
C7    0.045   1.288   -0.956
O8    -0.335  1.022   -2.071
C9    1.001   2.414   -0.654
C10   1.784   2.824   -1.870
F11   2.687   1.855   -2.175
F12   2.489   3.952   -1.594
H13   -1.667  -4.320  2.259
H14   -1.152  -2.896  3.202
H15   -2.703  -2.872  2.377
H16   -0.191  -1.222  -0.717
H17   1.686   2.131   0.145
H18   0.416   3.262   -0.295
H19   1.171   3.002   -2.749

Bonds of each atom but hydrogen, with their lengths:
C1: C2 1.492, H13 1.082, H14 1.089, H15 1.089
C2: C1 1.492, O3 1.194, O4 1.386
O3: C2 1.194
O4: C2 1.386, C5 1.354
C5: O4 1.354, N6 1.263, H16 1.086
N6: C5 1.263, C7 1.410
C7: N6 1.410, O8 1.208, C9 1.508
O8: C7 1.208
C9: C7 1.508, C10 1.503, H17 1.090, H18 1.091
C10: C9 1.503, F11 1.359, F12 1.359, H19 1.086
F11: C10 1.359
F12: C10 1.359

Double bonds: C2=O3, C5=N6, C7=O8

SMILES: CC(=O)O/C=N/C(=O)CC(F)F